**Conformers of CC(C)(C)O[C@@H]1C[C@H](CN)NCC[C@](Cl)(OC(F)(F)F)C1 (computed, isolated molecules, atoms numbered as in the SMILES, hydrogens last, ±0.4 kJ/mol)**

| conformer | shape | energy above the lowest (kJ/mol) |
| --- | --- | --- |
| 1 | C1-C2-O5-C6 57°; C2-O5-C6-C7 -107°; C7-C8-C9-N10 -179°; C8-C9-N10-H37 -73°; C13-C14-O16-C17 -166°; hydrogen bond N11-H···N10 2.30 Å | 0.00 |
| 2 | C1-C2-O5-C6 -60°; C2-O5-C6-C7 -121°; C7-C8-C9-N10 54°; C8-C9-N10-H37 -84°; C13-C14-O16-C17 -168° | 10.92 |
| 3 | C1-C2-O5-C6 -62°; C2-O5-C6-C7 -115°; C7-C8-C9-N10 174°; C8-C9-N10-H37 166°; C13-C14-O16-C17 -49° | 13.24 |
| 4 | C1-C2-O5-C6 177°; C2-O5-C6-C7 -108°; C7-C8-C9-N10 62°; C8-C9-N10-H37 -169°; C13-C14-O16-C17 -168° | 15.11 |
| 5 | C1-C2-O5-C6 149°; C2-O5-C6-C7 -156°; C7-C8-C9-N10 173°; C8-C9-N10-H37 167°; C13-C14-O16-C17 41° | 16.14 |